Bonds broken and formed (calculated, isolated molecules, 298.15 K, bond dissociation enthalpies in kJ/mol, ±3 kJ/mol)

CC(=O)Oc1ccc2ccc(C3CC3)nc2c1 + ClCl -> Cl + O=C(CCl)Oc1ccc2ccc(C3CC3)nc2c1: ΔH -94.9 kJ/mol
  broken: H-C in CC(=O)Oc1ccc2ccc(C3CC3)nc2c1 412.1, Cl-Cl in ClCl 242.0
  formed: H-Cl in Cl 431.1, C-Cl in O=C(CCl)Oc1ccc2ccc(C3CC3)nc2c1 317.9

CCCC(C)(C)S(C)(=O)=O + N -> CC(C)(CCN)S(C)(=O)=O + C: ΔH 23.4 kJ/mol
  broken: C-C in CCCC(C)(C)S(C)(=O)=O 373.2, N-H in N 448.6
  formed: C-N in CC(C)(CCN)S(C)(=O)=O 360.4, C-H in C 438.0